## Reaction thermochemistry (calculated, isolated molecules, 298.15 K, from a machine-learned potential, ±0.03 eV)

reaction,type,reaction enthalpy (eV),Gibbs energy of reaction (eV)
N#CC1CC1NC(=O)O + C ⇌ C#N + CC1CC1NC(=O)O,exchange of groups with methane,0.343,0.325